# Enthalpies of homolysis, calculated (gas phase, 298.15 K, ±1.9 kJ/mol)

## CC(C)CP(=O)(O)O

bond: radicals formed, enthalpy of homolysis (kJ/mol)
O-P: CC(C)C[P](=O)O + [OH] (hydroxyl radical), 506.1
O-H: CC(C)CP([O])(=O)O + [H] (hydrogen atom), 480.0
C-H: [CH2]C(C)CP(=O)(O)O + [H] (hydrogen atom), 426.2
C-H: CC(C)[CH]P(=O)(O)O + [H] (hydrogen atom), 416.2
C-H: C[C](C)CP(=O)(O)O + [H] (hydrogen atom), 400.6
C-P: [CH2]C(C)C + O=[P](O)O, 387.0
C-C: C[CH]C (isopropyl radical) + [CH2]P(=O)(O)O, 370.2
C-C: [CH3] (methyl radical) + C[CH]CP(=O)(O)O, 365.3

## CCCP(=O)(O)O

O-P: CCC[P](=O)O + [OH] (hydroxyl radical), 507.8
O-H: CCCP([O])(=O)O + [H] (hydrogen atom), 479.5
C-H: [CH2]CCP(=O)(O)O + [H] (hydrogen atom), 427.1
C-H: CC[CH]P(=O)(O)O + [H] (hydrogen atom), 417.5
C-H: C[CH]CP(=O)(O)O + [H] (hydrogen atom), 409.6
C-P: [CH2]CC + O=[P](O)O, 387.1
C-C: [CH2]C (ethyl radical) + [CH2]P(=O)(O)O, 375.2
C-C: [CH3] (methyl radical) + [CH2]CP(=O)(O)O, 374.3